**Conformers of COCCC(=N)OC (computed, gas phase, atoms numbered as in the SMILES, hydrogens last, ±0.4 kJ/mol)**

{"conformer": "1", "shape": "C1-O2-C3-C4 179°; O2-C3-C4-C5 69°; C3-C4-C5-N6 -23°; C4-C5-O7-C8 177°; hydrogen bond N6-H···O2 2.21 Å", "delta_e_kj_per_mol": 0.00}
{"conformer": "2", "shape": "C1-O2-C3-C4 -180°; O2-C3-C4-C5 179°; C3-C4-C5-N6 -116°; C4-C5-O7-C8 -180°", "delta_e_kj_per_mol": 3.22}
{"conformer": "3", "shape": "C1-O2-C3-C4 -176°; O2-C3-C4-C5 70°; C3-C4-C5-N6 -77°; C4-C5-O7-C8 -178°", "delta_e_kj_per_mol": 3.39}
{"conformer": "4", "shape": "C1-O2-C3-C4 69°; O2-C3-C4-C5 60°; C3-C4-C5-N6 -18°; C4-C5-O7-C8 178°; hydrogen bond N6-H···O2 2.18 Å", "delta_e_kj_per_mol": 4.09}
{"conformer": "5", "shape": "C1-O2-C3-C4 79°; O2-C3-C4-C5 179°; C3-C4-C5-N6 -104°; C4-C5-O7-C8 -178°", "delta_e_kj_per_mol": 7.90}